## Calculated isomers (isolated molecules, 298.15 K)

### C12H16O2 (±0.6 kcal/mol)

isomer: enthalpy above the lowest of these (kcal/mol)
C=CCOCOCc1ccc(C)cc1: 0.0
C=CCCOCOCc1ccccc1: 1.5
C=CCCOCc1ccc(OC)cc1: 5.1

### C16H28N2O5S (±0.3 kcal/mol)

O=S(=O)([C@@]12CCCCCO[C@@H]1NCCC2)[C@@]12CCO[C@@H]1COCN2: 0.0
O=S(=O)([C@@]12CCCCCO[C@@H]1NCCC2)[C@]12CCO[C@@H]1COCN2: 12.5
O=S(=O)([C@@]12CCCCCO[C@H]1NCCC2)[C@@]12CCO[C@@H]1COCN2: 1.0
O=S(=O)([C@@]12CCCCCO[C@@H]1NCCC2)[C@@]12CCO[C@H]1COCN2: 14.3

### C9H7BrF2 (±0.2 kcal/mol)

FC(F)c1cccc(/C=C/Br)c1: 0.0
FC(F)c1cccc(/C=C\Br)c1: 1.2

### C17H15N (±0.3 kcal/mol)

N#Cc1ccc(/C=C\CCc2ccccc2)cc1: 0.7
N#Cc1ccc(/C=C/CCc2ccccc2)cc1: 0.0

### C6H9FO3 (±0.2 kcal/mol)

COCC(=O)/C=C(/O)CF: 6.9
COCC(=O)/C=C(\O)CF: 0.0

### C10H18S (±0.2 kcal/mol)

C1CC[C@@H]2CCC[C@@H]2CSC1: 2.7
C1CC[C@@H]2CCC[C@H]2CSC1: 0.0

### C20H25N2PS (±0.3 kcal/mol)

C=Cc1ccnc(/C=C(\[C@@H]2CCCN2)P(C)C)c1C#CC1CSC1: 0.0
C=Cc1ccnc(/C=C(/[C@@H]2CCCN2)P(C)C)c1C#CC1CSC1: 1.6

### C12H13NO (±0.6 kcal/mol)

CCc1cc(Cc2ccccc2)on1: 8.1
CC#C/C=C/[C@@H](O)c1ccc(N)cc1: 28.8
C#CC/C=C/[C@@H](O)c1ccc(N)cc1: 35.0
C#CCC(=O)NCCc1ccccc1: 9.5
N#CC[C@@H](O)/C=C/Cc1ccccc1: 0.0
Cc1ccc(CC=C=CC(N)=O)cc1: 0.7